Computed electron affinities of radicals (gas phase, 298.15 K, ±0.5 kcal/mol):

{"radical": "[CH2]C(=O)N1CCN(C(=O)O)CC1", "anion": "[CH2-]C(=O)N1CCN(C(=O)O)CC1", "electron_affinity_kcal_per_mol": 44.6}
{"radical": "CC(=O)N1CCN(C([O])=O)CC1", "anion": "CC(=O)N1CCN(C(=O)[O-])CC1", "electron_affinity_kcal_per_mol": 84.4}
{"radical": "NC[C](N)C(=O)NCO", "anion": "NC[C-](N)C(=O)NCO", "electron_affinity_kcal_per_mol": 27.9}
{"radical": "[NH]C(CN)C(=O)NCO", "anion": "[NH-]C(CN)C(=O)NCO", "electron_affinity_kcal_per_mol": 43.4}
{"radical": "NCC(N)C(=O)[N]CO", "anion": "NCC(N)C(=O)[N-]CO", "electron_affinity_kcal_per_mol": 74.3}
{"radical": "NCC(N)C(=O)NC[O]", "anion": "NCC(N)C(=O)NC[O-]", "electron_affinity_kcal_per_mol": 57.0}